Geometry of CCC(=O)/C=C(\O)B(O)O, C5H9BO4, computed (isolated molecules, Å, at the energy minimum)

Rotational constants (GHz): 2.567, 0.678, 0.562

19
CCC(=O)/C=C(\O)B(O)O C5H9BO4
H 1.4386 1.8380 1.3674
H -3.1009 -0.7887 -2.3985
O -3.1847 0.0953 0.6357
O -3.5824 -0.5304 -1.6074
O -0.8616 -0.8254 -2.0549
H 1.7846 -0.5927 1.9173
H 0.1233 -0.9133 -2.0778
B -2.7308 -0.2865 -0.5825
H 3.0979 -0.6704 0.7290
H 3.0796 1.5371 1.9385
C -0.2375 -0.2599 0.1562
H -0.5619 0.0366 1.1421
C -1.1776 -0.4539 -0.8038
C 2.3747 1.3317 1.1357
H -4.1416 0.1593 0.6617
H 2.7712 1.7554 0.2147
C 2.1629 -0.1758 0.9829
O 1.5700 -0.8027 -1.2379
C 1.1762 -0.4535 -0.1184